Computed enthalpies of homolysis (isolated molecules, 298.15 K, from a machine-learned potential, ±2 kJ/mol)

COC1CCCC(C2CC2)C1

bond: radicals formed, enthalpy of homolysis (kJ/mol)
C-O: [CH3] (methyl radical) + [O]C1CCCC(C2CC2)C1, 349
C-O: C[O] (methoxy radical) + [CH]1CCCC(C2CC2)C1, 362
C-C: COC1C[CH]CCC1 + [CH]1CC1, 411
C-H: [CH2]OC1CCCC(C2CC2)C1 + [H] (hydrogen atom), 398
C-H: CO[C]1CCCC(C2CC2)C1 + [H] (hydrogen atom), 398
C-H: COC1[CH]CCC(C2CC2)C1 + [H] (hydrogen atom), 416
C-H: COC1C[CH]CC(C2CC2)C1 + [H] (hydrogen atom), 413
C-H: COC1CC[CH]C(C2CC2)C1 + [H] (hydrogen atom), 415
C-H: COC1CCC[C](C2CC2)C1 + [H] (hydrogen atom), 402
C-H: COC1CCCC([C]2CC2)C1 + [H] (hydrogen atom), 446
C-H: COC1CCCC(C2[CH]C2)C1 + [H] (hydrogen atom), 455
C-H: COC1[CH]C(C2CC2)CCC1 + [H] (hydrogen atom), 417

COC1CCCC(C=O)C1

C-O: [CH3] (methyl radical) + [O]C1CCCC(C=O)C1, 352
C-O: C[O] (methoxy radical) + O=CC1C[CH]CCC1, 364
C-C: COC1C[CH]CCC1 + [CH]=O (formyl radical), 347
C-H: [CH2]OC1CCCC(C=O)C1 + [H] (hydrogen atom), 401
C-H: CO[C]1CCCC(C=O)C1 + [H] (hydrogen atom), 399
C-H: COC1[CH]CCC(C=O)C1 + [H] (hydrogen atom), 415
C-H: COC1C[CH]CC(C=O)C1 + [H] (hydrogen atom), 416
C-H: COC1CC[CH]C(C=O)C1 + [H] (hydrogen atom), 416
C-H: COC1CCC[C](C=O)C1 + [H] (hydrogen atom), 363
C-H: COC1CCCC([C]=O)C1 + [H] (hydrogen atom), 374
C-H: COC1[CH]C(C=O)CCC1 + [H] (hydrogen atom), 418

COC1CCCC(Cc2ccccc2)C1

C-O: [CH3] (methyl radical) + [O]C1CCCC(Cc2ccccc2)C1, 351
C-O: C[O] (methoxy radical) + [CH]1CCCC(Cc2ccccc2)C1, 364
C-C: COC1C[CH]CCC1 + [CH2]c1ccccc1 (benzyl radical), 325
C-C: [CH2]C1CCCC(OC)C1 + [c]1ccccc1 (phenyl radical), 435
C-H: [CH2]OC1CCCC(Cc2ccccc2)C1 + [H] (hydrogen atom), 400
C-H: CO[C]1CCCC(Cc2ccccc2)C1 + [H] (hydrogen atom), 398
C-H: COC1[CH]CCC(Cc2ccccc2)C1 + [H] (hydrogen atom), 418
C-H: COC1C[CH]CC(Cc2ccccc2)C1 + [H] (hydrogen atom), 415
C-H: COC1CC[CH]C(Cc2ccccc2)C1 + [H] (hydrogen atom), 417
C-H: COC1CCC[C](Cc2ccccc2)C1 + [H] (hydrogen atom), 409
C-H: COC1CCCC([CH]c2ccccc2)C1 + [H] (hydrogen atom), 371
C-H: COC1CCCC(Cc2[c]cccc2)C1 + [H] (hydrogen atom), 470
C-H: COC1CCCC(Cc2c[c]ccc2)C1 + [H] (hydrogen atom), 470
C-H: COC1CCCC(Cc2cc[c]cc2)C1 + [H] (hydrogen atom), 472
C-H: COC1[CH]C(Cc2ccccc2)CCC1 + [H] (hydrogen atom), 417